## Calculated conformers (isolated molecules, atoms numbered as in the SMILES, hydrogens last, ±0.4 kJ/mol)

### C#C[C@@](O)(CC1CC1)OC

| conformer | shape | energy above the lowest (kJ/mol) |
| --- | --- | --- |
| 1 | C2-C3-O4-H12 165°; C2-C3-C5-C6 -177°; C3-C5-C6-C7 157°; C2-C3-O9-C10 58° | 0.00 |
| 2 | C2-C3-O4-H12 -30°; C2-C3-C5-C6 64°; C3-C5-C6-C7 -89°; C2-C3-O9-C10 61° | 5.77 |
| 3 | C2-C3-O4-H12 -29°; C2-C3-C5-C6 -57°; C3-C5-C6-C7 160°; C2-C3-O9-C10 62° | 6.08 |
| 4 | C2-C3-O4-H12 175°; C2-C3-C5-C6 59°; C3-C5-C6-C7 157°; C2-C3-O9-C10 55° | 6.93 |
| 5 | C2-C3-O4-H12 -49°; C2-C3-C5-C6 64°; C3-C5-C6-C7 -91°; C2-C3-O9-C10 -178° | 8.21 |

### c1ccc(/N=N/[C@@H]2CCNCNC2)nc1

| conformer | shape | energy above the lowest (kJ/mol) |
| --- | --- | --- |
| 1 | C3-C4-N5-N6 -25°; N5-N6-C7-C8 -138° | 0.00 |
| 2 | C3-C4-N5-N6 27°; N5-N6-C7-C8 -124° | 0.18 |
| 3 | C3-C4-N5-N6 -40°; N5-N6-C7-C8 -43° | 1.25 |
| 4 | C3-C4-N5-N6 35°; N5-N6-C7-C8 148° | 2.25 |
| 5 | C3-C4-N5-N6 147°; N5-N6-C7-C8 -133° | 3.64 |

### CO/C(Cc1ccco1)=N\CBr

| conformer | shape | energy above the lowest (kJ/mol) |
| --- | --- | --- |
| 1 | C1-O2-C3-C4 5°; O2-C3-C4-C5 75°; C3-C4-C5-C6 25°; C3-N10-C11-Br12 -80° | 0.00 |
| 2 | C1-O2-C3-C4 11°; O2-C3-C4-C5 69°; C3-C4-C5-C6 32°; C3-N10-C11-Br12 76° | 2.74 |
| 3 | C1-O2-C3-C4 7°; O2-C3-C4-C5 63°; C3-C4-C5-C6 -137°; C3-N10-C11-Br12 79° | 6.20 |

### CC[C@@]12CC[C@@]1(Cl)C[C@@H](N(C)[C@]1(Br)CNc3snnc31)C2

| conformer | shape | energy above the lowest (kJ/mol) |
| --- | --- | --- |
| 1 | C1-C2-C3-C4 80°; C8-C9-N10-C11 66°; C9-N10-C12-Br13 79° | 0.00 |
| 2 | C1-C2-C3-C4 79°; C8-C9-N10-C11 62°; C9-N10-C12-Br13 -84° | 3.44 |
| 3 | C1-C2-C3-C4 74°; C8-C9-N10-C11 2°; C9-N10-C12-Br13 71° | 3.90 |
| 4 | C1-C2-C3-C4 -42°; C8-C9-N10-C11 65°; C9-N10-C12-Br13 79° | 16.25 |
| 5 | C1-C2-C3-C4 -42°; C8-C9-N10-C11 67°; C9-N10-C12-Br13 79° | 16.87 |